Isomers (computed, gas phase, 298.15 K, machine-learned potential, ±0.2 kcal/mol)

**C11H22**

isomer: relative enthalpy (kcal/mol)
- CC(C)(C)/C=C/CC(C)(C)C: 0.0
- CC(C)(C)/C=C\CC(C)(C)C: 4.5

**C8H16N2O**

- C/N=C(\CCC(C)=O)N(C)C: 0.0
- C/N=C(/CCC(C)=O)N(C)C: 1.5

**C11H20N2OS**

- O=C(N[C@H]1CCCNCC1)[C@H]1CCCS1: 0.0
- O=C(N[C@H]1CCCNCC1)[C@@H]1CCCS1: 0.5